**Conformers, computed (isolated molecules, atoms numbered as in the SMILES, hydrogens last, ±0.004 eV)**

**C=C[C@@H](NC(C)=O)O/C=C\CO**

| conformer | shape | ΔE (eV) |
| --- | --- | --- |
| 1 | C1-C2-C3-N4 -121°; C2-C3-N4-C5 -141°; C3-N4-C5-C6 -179°; C2-C3-O8-C9 169°; C3-O8-C9-C10 169° | 0.000 |
| 2 | C1-C2-C3-N4 113°; C2-C3-N4-C5 -140°; C3-N4-C5-C6 -180°; C2-C3-O8-C9 170°; C3-O8-C9-C10 172° | 0.040 |
| 3 | C1-C2-C3-N4 112°; C2-C3-N4-C5 -140°; C3-N4-C5-C6 180°; C2-C3-O8-C9 169°; C3-O8-C9-C10 171° | 0.043 |
| 4 | C1-C2-C3-N4 20°; C2-C3-N4-C5 -141°; C3-N4-C5-C6 -175°; C2-C3-O8-C9 169°; C3-O8-C9-C10 158° | 0.046 |
| 5 | C1-C2-C3-N4 114°; C2-C3-N4-C5 -141°; C3-N4-C5-C6 -177°; C2-C3-O8-C9 174°; C3-O8-C9-C10 159° | 0.084 |

**C=C[C@@H](NC(C)=O)O/C=C/COC**

| conformer | shape | ΔE (eV) |
| --- | --- | --- |
| 1 | C1-C2-C3-N4 -122°; C2-C3-N4-C5 -118°; C3-N4-C5-C6 -179°; C2-C3-O8-C9 166°; C3-O8-C9-C10 -2° | 0.000 |
| 2 | C1-C2-C3-N4 18°; C2-C3-N4-C5 -120°; C3-N4-C5-C6 179°; C2-C3-O8-C9 163°; C3-O8-C9-C10 -2° | 0.006 |
| 3 | C1-C2-C3-N4 22°; C2-C3-N4-C5 -143°; C3-N4-C5-C6 -175°; C2-C3-O8-C9 168°; C3-O8-C9-C10 167° | 0.007 |
| 4 | C1-C2-C3-N4 112°; C2-C3-N4-C5 -117°; C3-N4-C5-C6 179°; C2-C3-O8-C9 166°; C3-O8-C9-C10 -3° | 0.016 |
| 5 | C1-C2-C3-N4 -121°; C2-C3-N4-C5 -118°; C3-N4-C5-C6 177°; C2-C3-O8-C9 163°; C3-O8-C9-C10 0° | 0.022 |

**C=C[C@@H](NC(C)=O)O/C=C\COC**

| conformer | shape | ΔE (eV) |
| --- | --- | --- |
| 1 | C1-C2-C3-N4 21°; C2-C3-N4-C5 -142°; C3-N4-C5-C6 -173°; C2-C3-O8-C9 166°; C3-O8-C9-C10 169° | 0.000 |
| 2 | C1-C2-C3-N4 113°; C2-C3-N4-C5 -138°; C3-N4-C5-C6 177°; C2-C3-O8-C9 170°; C3-O8-C9-C10 172° | 0.004 |
| 3 | C1-C2-C3-N4 114°; C2-C3-N4-C5 -140°; C3-N4-C5-C6 -180°; C2-C3-O8-C9 170°; C3-O8-C9-C10 175° | 0.005 |
| 4 | C1-C2-C3-N4 115°; C2-C3-N4-C5 -140°; C3-N4-C5-C6 -179°; C2-C3-O8-C9 173°; C3-O8-C9-C10 163° | 0.019 |
| 5 | C1-C2-C3-N4 115°; C2-C3-N4-C5 -140°; C3-N4-C5-C6 -178°; C2-C3-O8-C9 174°; C3-O8-C9-C10 158° | 0.021 |

**C=C[C@@H](NC(C)=O)O/C=C\OC**

| conformer | shape | ΔE (eV) |
| --- | --- | --- |
| 1 | C1-C2-C3-N4 21°; C2-C3-N4-C5 -143°; C3-N4-C5-C6 -171°; C2-C3-O8-C9 170°; C3-O8-C9-C10 156° | 0.000 |
| 2 | C1-C2-C3-N4 21°; C2-C3-N4-C5 -142°; C3-N4-C5-C6 -176°; C2-C3-O8-C9 169°; C3-O8-C9-C10 160° | 0.003 |
| 3 | C1-C2-C3-N4 20°; C2-C3-N4-C5 -141°; C3-N4-C5-C6 -173°; C2-C3-O8-C9 172°; C3-O8-C9-C10 155° | 0.009 |
| 4 | C1-C2-C3-N4 19°; C2-C3-N4-C5 -141°; C3-N4-C5-C6 -176°; C2-C3-O8-C9 172°; C3-O8-C9-C10 158° | 0.011 |
| 5 | C1-C2-C3-N4 113°; C2-C3-N4-C5 -139°; C3-N4-C5-C6 -177°; C2-C3-O8-C9 173°; C3-O8-C9-C10 165° | 0.049 |

**C=C[C@@H](O)O/C=C\F**

| conformer | shape | ΔE (eV) |
| --- | --- | --- |
| 1 | C1-C2-C3-O4 -123°; C2-C3-O4-H13 52°; C2-C3-O5-C6 173°; C3-O5-C6-C7 -176° | 0.000 |
| 2 | C1-C2-C3-O4 19°; C2-C3-O4-H13 51°; C2-C3-O5-C6 173°; C3-O5-C6-C7 -165° | 0.001 |
| 3 | C1-C2-C3-O4 12°; C2-C3-O4-H13 -159°; C2-C3-O5-C6 170°; C3-O5-C6-C7 1° | 0.011 |
| 4 | C1-C2-C3-O4 8°; C2-C3-O4-H13 -174°; C2-C3-O5-C6 -60°; C3-O5-C6-C7 176° | 0.023 |
| 5 | C1-C2-C3-O4 -132°; C2-C3-O4-H13 -159°; C2-C3-O5-C6 168°; C3-O5-C6-C7 5° | 0.033 |

**C=C[C@@H](O)O/C=C\OC**

| conformer | shape | ΔE (eV) |
| --- | --- | --- |
| 1 | C1-C2-C3-O4 10°; C2-C3-O4-H14 -162°; C2-C3-O5-C6 167°; C3-O5-C6-C7 7°; C6-C7-O8-C9 -147° | 0.000 |
| 2 | C1-C2-C3-O4 123°; C2-C3-O4-H14 -164°; C2-C3-O5-C6 171°; C3-O5-C6-C7 7°; C6-C7-O8-C9 -160° | 0.017 |
| 3 | C1-C2-C3-O4 -125°; C2-C3-O4-H14 53°; C2-C3-O5-C6 172°; C3-O5-C6-C7 -169°; C6-C7-O8-C9 -164° | 0.073 |
| 4 | C1-C2-C3-O4 -125°; C2-C3-O4-H14 53°; C2-C3-O5-C6 170°; C3-O5-C6-C7 -151°; C6-C7-O8-C9 1° | 0.077 |
| 5 | C1-C2-C3-O4 18°; C2-C3-O4-H14 54°; C2-C3-O5-C6 172°; C3-O5-C6-C7 -163°; C6-C7-O8-C9 -167° | 0.077 |